Computed reaction thermochemistry (isolated molecules, 298.15 K, from a machine-learned potential, ±0.7 kcal/mol)

reaction,type,heat of reaction (kcal/mol),Gibbs energy of reaction (kcal/mol),log10 K
CN=C([SiH3])COC(C)=O + [H][H] (hydrogen) -> CNC([SiH3])COC(C)=O,hydrogenation of the C=N bond,-22.4,-14.3,10.5
CN=C([SiH3])COC(C)=O + ClCl (chlorine) -> CN=C([SiH3])C(Cl)OC(C)=O + Cl (hydrogen chloride),chlorination of a saturated carbon,-30.6,-30.7,22.5
CN=C([SiH3])COC(C)=O + O (water) -> CC(=O)O (acetic acid) + CN=C([SiH3])CO,hydrolysis of the C(=O)-O bond,-0.4,-2.3,1.7
CN=C([SiH3])COC(C)=O + ClCl (chlorine) -> CN=C([SiH3])COC(=O)CCl + Cl (hydrogen chloride),chlorination of a saturated carbon,-23.7,-23.0,16.9
CN=C([SiH3])COC(C)=O + C (methane) -> CN=C(C)[SiH3] + COC(C)=O (methyl acetate),exchange of groups with methane,4.0,0.0,-0.0
CN=C([SiH3])COC(C)=O + C (methane) -> CC (ethane) + CN=C([SiH3])COC=O,exchange of groups with methane,9.9,8.6,-6.3
CC(=O)NC1CCCC(C(=O)O)C1 -> CC(=O)NC1CCCCC1 (acetamidocyclohexane) + O=C=O (carbon dioxide),loss of carbon dioxide,-5.6,-16.3,11.9
CC(=O)NC1CCCC(C(=O)O)C1 + O (water) -> CC(=O)O (acetic acid) + NC1CCCC(C(=O)O)C1,hydrolysis of the C(=O)-N bond,5.4,4.3,-3.2
CC(=O)NC1CCCC(C(=O)O)C1 + ClCl (chlorine) -> CC(=O)NC1CC(C(=O)O)CCC1Cl + Cl (hydrogen chloride),chlorination of a saturated carbon,-32.5,-31.5,23.1
CC(=O)NC1CCCC(C(=O)O)C1 + CO (methanol) -> COC(=O)C1CCCC(NC(C)=O)C1 + O (water),esterification with methanol,-5.3,-4.0,2.9
CC(=O)NC1CCCC(C(=O)O)C1 + C (methane) -> CC (ethane) + O=CNC1CCCC(C(=O)O)C1,exchange of groups with methane,9.8,10.2,-7.5
CC(=O)NC1CCCC(C(=O)O)C1 + ClCl (chlorine) -> CC(=O)NC1CCC(Cl)C(C(=O)O)C1 + Cl (hydrogen chloride),chlorination of a saturated carbon,-30.7,-29.7,21.8
CC(=O)NC1CCCC(C(=O)O)C1 + CN (methylamine) -> CNC(=O)C1CCCC(NC(C)=O)C1 + O (water),condensation of the acid with methylamine,-7.1,-6.5,4.8
O=C(CS)OCCO + ClCl (chlorine) -> O=C(OCCO)C(S)Cl + Cl (hydrogen chloride),chlorination of a saturated carbon,-24.9,-24.6,18.0
O=C(CS)OCCO + C (methane) -> CCOC(=O)CS + CO (methanol),exchange of groups with methane,5.5,2.9,-2.1
O=C(CS)OCCO -> C=COC(=O)CS + O (water),loss of water,9.3,-2.5,1.9
O=C(CS)OCCO + O (water) -> O=C(O)CS + OCCO (ethylene glycol),hydrolysis of the C(=O)-O bond,4.0,1.9,-1.4
O=C(CS)OCCO + ClCl (chlorine) -> O=C(CS)OCC(O)Cl + Cl (hydrogen chloride),chlorination of a saturated carbon,-33.6,-32.8,24.0
O=C(CS)OCCO + C (methane) -> CC(=O)OCCO + CS (methanethiol),exchange of groups with methane,0.8,-1.9,1.4
O=C(CS)OCCO -> O=CCOC(=O)CS + [H][H] (hydrogen),loss of hydrogen from the alcohol,20.0,11.0,-8.0
CCC=NCOC(C)=O + C (methane) -> CC (ethane) + CC=NCOC(C)=O,exchange of groups with methane,2.6,1.6,-1.2
CCC=NCOC(C)=O + O (water) -> CC(=O)O (acetic acid) + CCC=NCO,hydrolysis of the C(=O)-O bond,3.0,1.1,-0.8
CCC=NCOC(C)=O + ClCl (chlorine) -> CC(=O)OCN=CC(C)Cl + Cl (hydrogen chloride),chlorination of a saturated carbon,-29.5,-28.8,21.1
CCC=NCOC(C)=O + ClCl (chlorine) -> CCC=NC(Cl)OC(C)=O + Cl (hydrogen chloride),chlorination of a saturated carbon,-29.2,-28.7,21.1
CCC=NCOC(C)=O + [H][H] (hydrogen) -> CCCNCOC(C)=O,hydrogenation of the C=N bond,-24.3,-15.8,11.6
COc1ccc(CC(=O)CCO)cc1 + C (methane) -> CCc1ccc(OC)cc1 + O=CCCO,exchange of groups with methane,10.5,7.8,-5.7
COc1ccc(CC(=O)CCO)cc1 + O[N+](=O)[O-] (nitric acid) -> COc1ccc(CC(=O)CCO)cc1[N+](=O)[O-] + O (water),nitration of the aromatic ring with nitric acid,-23.9,-22.4,16.4
COc1ccc(CC(=O)CCO)cc1 + CO (methanol) -> COc1ccc(CC(O)(CCO)OC)cc1,addition of methanol to the carbonyl group,-8.7,5.2,-3.8
COc1ccc(CC(=O)CCO)cc1 + C#N (hydrogen cyanide) -> COc1ccc(CC(O)(C#N)CCO)cc1,addition of hydrogen cyanide to the carbonyl group,-11.6,0.2,-0.2
COc1ccc(CC(=O)CCO)cc1 + O (water) -> COc1ccc(CC(O)(O)CCO)cc1,hydration of the carbonyl group,-6.4,5.6,-4.1
COc1ccc(CC(=O)CCO)cc1 + ClCl (chlorine) -> COc1ccc(CC(=O)CCO)c(Cl)c1 + Cl (hydrogen chloride),chlorination of the aromatic ring,-29.7,-28.8,21.1
COc1ccc(CC(=O)CCO)cc1 + C (methane) -> CCCO (1-propanol) + COc1ccc(CC=O)cc1,exchange of groups with methane,12.6,9.3,-6.8
COc1ccc(CC(=O)CCO)cc1 + ClCl (chlorine) -> COc1ccc(CC(=O)CCO)cc1Cl + Cl (hydrogen chloride),chlorination of the aromatic ring,-27.5,-26.8,19.6
C[Si](C)(C)C1CCc2nn(C=O)nc2C1 + ClCl (chlorine) -> C[Si](C)(CCl)C1CCc2nn(C=O)nc2C1 + Cl (hydrogen chloride),chlorination of a saturated carbon,-25.6,-24.9,18.2
C[Si](C)(C)C1CCc2nn(C=O)nc2C1 + [H][H] (hydrogen) -> C[Si](C)(C)C1CCc2nn(CO)nc2C1,hydrogenation of the C=O bond,-14.2,-6.0,4.4
C[Si](C)(C)C1CCc2nn(C=O)nc2C1 + CN (methylamine) -> CN=Cn1nc2c(n1)CC([Si](C)(C)C)CC2 + O (water),imine formation with methylamine,0.6,1.8,-1.3
C[Si](C)(C)C1CCc2nn(C=O)nc2C1 + C#N (hydrogen cyanide) -> C[Si](C)(C)C1CCc2nn(C(O)C#N)nc2C1,addition of hydrogen cyanide to the carbonyl group,-5.0,5.9,-4.3
C[Si](C)(C)C1CCc2nn(C=O)nc2C1 + OO (hydrogen peroxide) -> C[Si](C)(C)C1CCc2nn(C(=O)O)nc2C1 + O (water),oxidation of the C(=O)-H group with hydrogen peroxide,-82.2,-80.6,59.1
C[Si](C)(C)C1CCc2nn(C=O)nc2C1 + NO (hydroxylamine) -> C[Si](C)(C)C1CCc2nn(C=NO)nc2C1 + O (water),oxime formation,-6.1,-4.3,3.2
C[Si](C)(C)C1CCc2nn(C=O)nc2C1 + O (water) -> C[Si](C)(C)C1CCc2nn(C(O)O)nc2C1,hydration of the carbonyl group,-2.8,8.3,-6.0
C[Si](C)(C)C1CCc2nn(C=O)nc2C1 + CO (methanol) -> COC(O)n1nc2c(n1)CC([Si](C)(C)C)CC2,addition of methanol to the carbonyl group,-7.9,4.8,-3.5
Cl[SiH2]CCc1ccccc1 + C (methane) -> CCc1ccccc1 (ethylbenzene) + C[SiH2]Cl,exchange of groups with methane,0.7,-2.2,1.6
Cl[SiH2]CCc1ccccc1 + C (methane) -> CC[SiH2]Cl + Cc1ccccc1 (toluene),exchange of groups with methane,3.4,0.0,0.0
Cl[SiH2]CCc1ccccc1 + O[N+](=O)[O-] (nitric acid) -> O=[N+]([O-])c1ccc(CC[SiH2]Cl)cc1 + O (water),nitration of the aromatic ring with nitric acid,-30.7,-29.2,21.4
Cl[SiH2]CCc1ccccc1 + ClCl (chlorine) -> Cl[SiH2]C(Cl)Cc1ccccc1 + Cl (hydrogen chloride),chlorination of a saturated carbon,-28.0,-27.2,20.0
Cl[SiH2]CCc1ccccc1 + ClCl (chlorine) -> Cl[SiH2]CCc1ccc(Cl)cc1 + Cl (hydrogen chloride),chlorination of the aromatic ring,-29.4,-28.9,21.2
Cl[SiH2]CCc1ccccc1 + ClCl (chlorine) -> Cl[SiH2]CC(Cl)c1ccccc1 + Cl (hydrogen chloride),chlorination of a saturated carbon,-30.1,-29.5,21.6
Cl[SiH2]CCc1ccccc1 + ClCl (chlorine) -> Cl[SiH2]CCc1ccccc1Cl + Cl (hydrogen chloride),chlorination of the aromatic ring,-30.2,-29.4,21.6
Cl[SiH2]CCc1ccccc1 + O[N+](=O)[O-] (nitric acid) -> O=[N+]([O-])c1ccccc1CC[SiH2]Cl + O (water),nitration of the aromatic ring with nitric acid,-28.4,-26.9,19.8
CC(C)C(C)(C)CCl + ClCl (chlorine) -> CC(CCl)C(C)(C)CCl + Cl (hydrogen chloride),chlorination of a saturated carbon,-28.2,-27.6,20.2
CC(C)C(C)(C)CCl + O (water) -> CC(C)C(C)(C)CO + Cl (hydrogen chloride),exchange of chlorine for hydroxyl,7.0,7.3,-5.3
CC(C)C(C)(C)CCl + C (methane) -> CC (ethane) + CCC(C)(C)CCl,exchange of groups with methane,2.2,0.8,-0.6
CC(C)C(C)(C)CCl + C (methane) -> CC(C)C(C)C + CCCl (chloroethane),exchange of groups with methane,4.3,1.7,-1.3
CC(C)C(C)(C)CCl + ClCl (chlorine) -> CC(C)(Cl)C(C)(C)CCl + Cl (hydrogen chloride),chlorination of a saturated carbon,-30.8,-29.7,21.8